Bond lengths and angles, calculated (gas phase, atoms numbered as in the SMILES, hydrogens last)

FC(F)(F)OCSCCCl:

bond,length (Å)
F1-C2,1.337
C2-F3,1.318
C2-F4,1.339
C2-O5,1.342
O5-C6,1.443
C6-S7,1.776
S7-C8,1.808
C8-C9,1.514
C9-Cl10,1.788

angle,value (degrees)
F1-C2-F3,108.6
F1-C2-F4,106.6
F1-C2-O5,112.4
F3-C2-F4,108.4
F3-C2-O5,108.3
F4-C2-O5,112.4
C2-O5-C6,114.4
O5-C6-S7,110.5
C6-S7-C8,100.7
S7-C8-C9,112.3
C8-C9-Cl10,109.5

FC(F)(F)OCSCOc1ccccc1:

bond,length (Å)
F1-C2,1.338
C2-F3,1.319
C2-F4,1.338
C2-O5,1.341
O5-C6,1.440
C6-S7,1.779
S7-C8,1.811
C8-O9,1.402
O9-C10,1.371
C10:C11,1.394
C11:C12,1.385
C12:C13,1.393
C13:C14,1.386
C14:C15,1.395
C15:C10,1.390

angle,value (degrees)
F1-C2-F3,108.6
F1-C2-F4,106.6
F1-C2-O5,112.4
F3-C2-F4,108.3
F3-C2-O5,108.4
F4-C2-O5,112.5
C2-O5-C6,114.4
O5-C6-S7,109.4
C6-S7-C8,97.5
S7-C8-O9,114.2
C8-O9-C10,118.6
O9-C10-C11,114.9
O9-C10-C15,124.7
C11-C10-C15,120.4

FC(F)(F)c1ccc(CSCCCl)cc1:

bond,length (Å)
F1-C2,1.338
C2-F3,1.335
C2-F4,1.342
C2-C5,1.499
C5:C6,1.394
C6:C7,1.385
C7:C8,1.397
C8-C9,1.499
C9-S10,1.817
S10-C11,1.810
C11-C12,1.515
C12-Cl13,1.790
C8:C14,1.392
C14:C15,1.392
C15:C5,1.387

angle,value (degrees)
F1-C2-F3,107.5
F1-C2-F4,106.7
F1-C2-C5,111.7
F3-C2-F4,107.0
F3-C2-C5,112.2
F4-C2-C5,111.6
C2-C5-C6,119.2
C2-C5-C15,120.4
C6-C5-C15,120.4
C5-C6-C7,119.7
C6-C7-C8,120.6
C7-C8-C9,120.4
C7-C8-C14,119.0
C9-C8-C14,120.5

FC(F)CSCC(F)(F)F:

bond,length (Å)
F1-C2,1.362
C2-F3,1.357
C2-C4,1.506
C4-S5,1.804
S5-C6,1.800
C6-C7,1.509
C7-F8,1.332
C7-F9,1.339
C7-F10,1.339

angle,value (degrees)
F1-C2-F3,106.8
F1-C2-C4,110.4
F3-C2-C4,109.4
C2-C4-S5,112.9
C4-S5-C6,102.1
S5-C6-C7,113.8
C6-C7-F8,112.4
C6-C7-F9,110.0
C6-C7-F10,112.1
F8-C7-F9,107.4
F8-C7-F10,107.5
F9-C7-F10,107.2

FC(F)CSC[C@H]1CO1:

bond,length (Å)
F1-C2,1.360
C2-F3,1.361
C2-C4,1.506
C4-S5,1.805
S5-C6,1.810
C6-C7,1.498
C7-C8,1.462
C8-O9,1.430
O9-C7,1.431

angle,value (degrees)
F1-C2-F3,106.7
F1-C2-C4,109.4
F3-C2-C4,110.6
C2-C4-S5,112.4
C4-S5-C6,101.2
S5-C6-C7,113.1
C6-C7-C8,120.9
C6-C7-O9,116.1
C8-C7-O9,59.2
C7-C8-O9,59.3
C8-O9-C7,61.5

FC(F)CSCc1cccs1:

bond,length (Å)
F1-C2,1.360
C2-F3,1.363
C2-C4,1.505
C4-S5,1.798
S5-C6,1.823
C6-C7,1.488
C7:C8,1.368
C8:C9,1.422
C9:C10,1.365
C10:S11,1.713
S11:C7,1.721

angle,value (degrees)
F1-C2-F3,106.6
F1-C2-C4,109.5
F3-C2-C4,110.5
C2-C4-S5,113.3
C4-S5-C6,101.2
S5-C6-C7,113.9
C6-C7-C8,127.0
C6-C7-S11,122.1
C8-C7-S11,110.9
C7-C8-C9,113.0
C8-C9-C10,112.2
C9-C10-S11,111.8
C10-S11-C7,92.1